Distorted molecules, calculated positions (Å), relaxed positions (Å), forces (kcal/mol/Å, ±0.2) and work on the way back, half of force times distance (kcal/mol). Atoms in the order of the SMILES, hydrogens last

CC(=O)C/C=C/C=C\C=C/CCO

29
positions, relaxed positions, forces, work
C -0.310 -4.166 -0.715 -0.341 -4.156 -0.714 -34.5 5.0 -3.3 0.6
C -1.149 -3.317 -1.668 -1.163 -3.321 -1.659 -13.2 -16.6 21.4 0.2
O -0.759 -3.001 -2.757 -0.756 -2.995 -2.753 7.1 7.6 -16.5 0.0
C -2.538 -2.906 -1.162 -2.523 -2.879 -1.161 26.5 20.1 6.4 0.5
C -2.423 -1.630 -0.328 -2.426 -1.642 -0.307 -48.1 -27.6 18.0 0.4
C -1.446 -0.748 -0.336 -1.420 -0.754 -0.353 44.3 5.8 -27.0 0.8
C -1.389 0.409 0.501 -1.392 0.434 0.476 7.4 37.9 11.3 0.3
C -0.411 1.392 0.488 -0.431 1.384 0.480 -34.6 -46.2 -10.9 0.6
C 0.741 1.372 -0.365 0.759 1.377 -0.350 18.1 -13.3 -10.6 0.1
C 1.709 2.312 -0.371 1.704 2.336 -0.369 -27.3 18.9 13.8 0.3
C 1.700 3.586 0.445 1.742 3.571 0.477 40.0 -38.0 27.3 1.6
C 2.636 3.388 1.705 2.646 3.373 1.691 3.1 -46.5 -24.9 0.5
O 2.128 2.333 2.577 2.146 2.383 2.569 4.8 12.9 -19.0 0.4
H 0.673 -4.265 -1.117 0.664 -4.283 -1.103 13.9 -5.9 -2.3 0.0
H -0.832 -5.133 -0.578 -0.813 -5.132 -0.596 10.6 8.5 -3.6 0.1
H -0.319 -3.673 0.250 -0.311 -3.689 0.271 5.0 0.8 5.8 0.1
H -3.173 -2.717 -2.006 -3.160 -2.689 -2.026 -7.3 0.7 -11.6 0.1
H -2.973 -3.696 -0.569 -2.977 -3.681 -0.577 -2.6 -5.1 6.1 -0.1
H -3.270 -1.446 0.374 -3.252 -1.461 0.372 14.5 -4.8 -12.7 0.2
H -0.615 -0.891 -1.051 -0.604 -0.921 -1.044 -10.3 0.1 9.9 0.0
H -2.255 0.535 1.164 -2.232 0.560 1.151 11.3 1.2 -2.5 0.2
H -0.520 2.192 1.169 -0.552 2.210 1.167 -2.2 16.5 13.7 0.2
H 0.889 0.498 -1.029 0.897 0.534 -1.016 -3.5 14.3 11.3 0.3
H 2.543 2.168 -1.001 2.551 2.188 -1.030 19.1 -2.9 -14.6 0.3
H 0.746 3.864 0.814 0.748 3.848 0.824 -21.6 3.7 4.1 0.0
H 2.127 4.406 -0.082 2.130 4.403 -0.113 5.0 14.9 -17.1 0.3
H 2.666 4.314 2.244 2.695 4.292 2.273 1.4 4.8 13.8 0.2
H 3.688 3.079 1.382 3.661 3.125 1.363 -29.5 15.5 6.2 0.7
H 2.035 1.525 2.033 2.009 1.583 2.055 2.6 18.0 7.5 0.6

Sum of the work: 9.2 kcal/mol. Energy above the relaxed shape: 9.3 kcal/mol

C/N=C(\CCC(=O)O)C1CCC1

27
positions, relaxed positions, forces, work
C 2.140 1.882 0.315 2.126 1.824 0.404 -3.7 -121.5 77.5 7.0
N 1.573 0.757 -0.508 1.532 0.877 -0.518 -9.8 44.1 -7.9 2.9
C 0.533 0.111 -0.157 0.545 0.154 -0.162 0.6 13.5 55.6 0.2
C -0.211 0.116 1.230 -0.142 0.158 1.188 120.0 167.1 -47.6 8.6
C -1.159 1.270 1.241 -1.189 1.263 1.252 -34.0 1.5 49.1 0.8
C -2.017 1.262 2.551 -1.995 1.218 2.519 22.5 66.1 -116.8 0.7
O -1.989 0.402 3.302 -1.921 0.375 3.374 5.3 -104.5 103.1 5.3
O -2.883 2.265 2.619 -2.849 2.260 2.598 7.5 29.7 -29.0 0.4
C -0.063 -0.843 -1.047 -0.037 -0.812 -1.147 23.8 -13.9 -96.9 4.9
C 0.280 -2.350 -0.935 0.281 -2.321 -0.940 3.8 32.7 -43.8 0.6
C 0.391 -2.386 -2.556 0.339 -2.458 -2.477 -97.2 0.1 52.4 4.6
C 0.579 -0.835 -2.590 0.551 -0.930 -2.563 -29.7 -63.9 60.7 4.3
H 3.169 1.478 0.451 3.185 1.591 0.507 -7.5 26.5 -1.8 1.4
H 1.684 1.817 1.393 1.679 1.861 1.400 16.9 16.1 -41.2 0.2
H 2.092 2.837 -0.078 2.063 2.818 -0.039 -4.8 35.9 -26.4 -0.8
H -0.609 -0.726 1.358 -0.629 -0.804 1.342 -78.2 -153.2 25.1 6.6
H 0.581 0.273 1.967 0.571 0.277 2.003 -7.5 -3.4 6.1 0.1
H -1.928 1.141 0.501 -1.889 1.188 0.417 -2.0 8.6 -18.3 0.9
H -0.675 2.231 1.203 -0.736 2.251 1.172 2.5 6.6 -12.3 0.2
H -3.364 2.133 3.413 -3.334 2.152 3.425 -20.6 -2.7 29.3 -0.2
H -1.119 -0.699 -1.167 -1.122 -0.680 -1.185 -15.6 3.5 4.6 0.0
H -0.418 -2.939 -0.386 -0.437 -2.927 -0.393 -10.3 -15.6 2.7 0.0
H 1.245 -2.367 -0.483 1.270 -2.441 -0.497 19.4 -12.3 6.0 0.7
H 1.077 -3.057 -2.909 1.109 -3.102 -2.895 49.1 -29.3 -24.9 1.3
H -0.643 -2.803 -2.953 -0.629 -2.750 -2.880 42.3 29.0 14.3 1.6
H 0.026 -0.376 -3.356 0.054 -0.384 -3.361 -10.2 23.3 -18.8 -0.2
H 1.618 -0.638 -2.559 1.605 -0.662 -2.546 17.4 16.0 -0.7 -0.3

Sum of the work: 51.6 kcal/mol. Energy above the relaxed shape: 50.5 kcal/mol

C/C(=C\Cl)c1ccc(C#N)cc1

20
positions, relaxed positions, forces, work
C 0.968 1.599 -2.008 1.026 1.612 -1.979 72.1 78.6 57.3 3.4
C 0.152 1.619 -0.771 0.165 1.575 -0.753 -18.8 -39.5 39.6 1.1
C -0.436 2.687 -0.199 -0.400 2.663 -0.217 28.7 -6.9 -36.8 0.9
Cl -0.226 4.238 -0.920 -0.261 4.248 -0.878 -5.9 9.7 2.7 0.2
C -0.015 0.259 -0.011 -0.037 0.273 -0.080 -13.1 84.2 -46.1 2.3
C -1.223 0.040 0.606 -1.228 -0.027 0.592 14.6 -121.2 61.5 3.6
C -1.414 -1.278 1.329 -1.396 -1.237 1.245 93.8 86.5 -96.3 6.7
C -0.398 -2.248 1.220 -0.368 -2.183 1.227 -39.6 41.0 16.8 0.8
C -0.553 -3.478 1.899 -0.538 -3.437 1.901 17.4 210.5 -123.6 4.3
N -0.586 -4.418 2.429 -0.676 -4.449 2.448 -12.9 -231.3 130.0 5.4
C 0.762 -1.908 0.584 0.815 -1.910 0.543 78.7 -0.5 -43.4 3.0
C 0.990 -0.657 -0.082 0.972 -0.695 -0.107 -5.2 -61.8 26.7 0.9
H 0.954 2.590 -2.474 0.899 2.547 -2.517 -11.7 -10.3 -8.3 0.7
H 2.096 1.599 -1.691 2.080 1.523 -1.713 -40.7 -11.9 -10.9 0.9
H 0.787 0.819 -2.635 0.783 0.783 -2.642 -13.5 -47.0 -39.7 1.0
H -0.985 2.689 0.703 -0.975 2.638 0.695 -8.3 -1.2 16.0 -0.1
H -2.015 0.713 0.648 -2.042 0.684 0.581 -23.5 25.6 -3.1 0.0
H -2.307 -1.385 1.746 -2.320 -1.460 1.756 -79.5 -22.7 45.2 1.6
H 1.608 -2.659 0.519 1.605 -2.647 0.525 -28.9 20.2 4.5 0.2
H 1.892 -0.481 -0.661 1.896 -0.496 -0.630 -3.5 -2.0 7.9 0.1

Sum of the work: 37.1 kcal/mol. Energy above the relaxed shape: 37.8 kcal/mol

N#CCC(=O)CN

13
positions, relaxed positions, forces, work
N 1.559 1.668 -2.170 1.583 1.591 -2.090 -51.0 -77.0 219.9 11.1
C 1.296 1.282 -0.950 1.369 1.401 -0.971 63.6 103.3 -207.2 10.6
C 1.167 1.204 0.520 1.073 1.146 0.436 -33.9 -68.8 -62.7 6.2
C -0.043 0.278 0.806 -0.114 0.207 0.678 145.6 -8.8 -310.6 15.0
O -0.563 0.207 1.752 -0.679 0.245 1.742 -153.4 -10.6 298.0 7.2
C -0.419 -0.639 -0.403 -0.487 -0.769 -0.420 -21.6 -85.3 0.4 6.3
N -1.491 -1.752 -0.038 -1.538 -1.701 -0.092 -35.7 89.0 -6.0 3.3
H 2.031 0.782 0.913 1.947 0.687 0.901 36.6 -19.1 18.7 -0.7
H 0.915 2.037 1.019 0.880 2.081 0.956 -9.6 81.5 27.5 1.1
H 0.454 -1.310 -0.669 0.421 -1.307 -0.707 -10.0 27.6 5.4 0.1
H -0.786 -0.222 -1.376 -0.763 -0.190 -1.304 10.3 3.1 27.6 1.2
H -1.325 -2.220 0.853 -1.303 -2.198 0.757 9.2 11.4 -2.5 0.3
H -2.386 -1.124 0.155 -2.389 -1.196 0.117 49.8 -46.3 -8.5 1.8

Sum of the work: 63.5 kcal/mol. Energy above the relaxed shape: 65.2 kcal/mol